Reaction enthalpies from bond strengths, computed (gas phase, 298.15 K, bond dissociation enthalpies in kJ/mol, ±2 kJ/mol)

CC(C)PCC(C)(C)C + C -> CC(C)C + CC(C)(C)CP: ΔH 18.4 kJ/mol
  broken: C-P in CC(C)PCC(C)(C)C 287.6, C-H in C 438.0
  formed: C-C in CC(C)C 369.2, P-H in CC(C)(C)CP 338.0

O=C(CBr)OCO + Cl -> O=C(CBr)OCCl + O: ΔH 12.0 kJ/mol
  broken: C-O in O=C(CBr)OCO 421.5, Cl-H in Cl 431.1
  formed: C-Cl in O=C(CBr)OCCl 344.2, O-H in O 496.4